Conformers (calculated, isolated molecules, atoms numbered as in the SMILES, hydrogens last, ±0.4 kJ/mol):

O=CCCC(F)(F)F:

conformer  shape                                                 energy above the lowest (kJ/mol)
1          O1-C2-C3-C4 0°; C2-C3-C4-C5 180°; C3-C4-C5-F6 60°     0.0
2          O1-C2-C3-C4 12°; C2-C3-C4-C5 89°; C3-C4-C5-F6 -175°   5.4
3          O1-C2-C3-C4 119°; C2-C3-C4-C5 174°; C3-C4-C5-F6 -60°  8.6
4          O1-C2-C3-C4 -146°; C2-C3-C4-C5 71°; C3-C4-C5-F6 60°   9.8

O=CCCCCl:

conformer  shape                                                   energy above the lowest (kJ/mol)
1          O1-C2-C3-C4 -3°; C2-C3-C4-C5 -69°; C3-C4-C5-Cl6 -64°    0.0
2          O1-C2-C3-C4 2°; C2-C3-C4-C5 -174°; C3-C4-C5-Cl6 -63°    2.8
3          O1-C2-C3-C4 -2°; C2-C3-C4-C5 -70°; C3-C4-C5-Cl6 -176°   5.1
4          O1-C2-C3-C4 0°; C2-C3-C4-C5 -180°; C3-C4-C5-Cl6 -180°   6.7
5          O1-C2-C3-C4 -119°; C2-C3-C4-C5 -176°; C3-C4-C5-Cl6 64°  7.5

C#C[C@@H](CC=O)CC(N)=O:

conformer  shape                                                                                                                    energy above the lowest (kJ/mol)
1          C2-C3-C4-C5 62°; C3-C4-C5-O6 89°; C2-C3-C7-C8 175°; C3-C7-C8-N9 107°; C7-C8-N9-H18 -18°; hydrogen bond N9-H···O6 2.21 Å  0.0
2          C2-C3-C4-C5 -169°; C3-C4-C5-O6 11°; C2-C3-C7-C8 -69°; C3-C7-C8-N9 97°; C7-C8-N9-H18 -169°                                1.7
3          C2-C3-C4-C5 65°; C3-C4-C5-O6 6°; C2-C3-C7-C8 175°; C3-C7-C8-N9 157°; C7-C8-N9-H18 179°                                   4.9
4          C2-C3-C4-C5 -178°; C3-C4-C5-O6 -109°; C2-C3-C7-C8 163°; C3-C7-C8-N9 153°; C7-C8-N9-H18 -20°                              5.6
5          C2-C3-C4-C5 -70°; C3-C4-C5-O6 -9°; C2-C3-C7-C8 -74°; C3-C7-C8-N9 74°; C7-C8-N9-H18 -171°                                 5.7

C#CC(CC=O)CC=O:

conformer  shape                                                                   energy above the lowest (kJ/mol)
1          C2-C3-C4-C5 59°; C3-C4-C5-O6 94°; C2-C3-C7-C8 166°; C3-C7-C8-O9 -7°     0.0
2          C2-C3-C4-C5 166°; C3-C4-C5-O6 -5°; C2-C3-C7-C8 -60°; C3-C7-C8-O9 138°   0.7
3          C2-C3-C4-C5 -155°; C3-C4-C5-O6 7°; C2-C3-C7-C8 177°; C3-C7-C8-O9 110°   1.8
4          C2-C3-C4-C5 63°; C3-C4-C5-O6 113°; C2-C3-C7-C8 71°; C3-C7-C8-O9 10°     4.3
5          C2-C3-C4-C5 -168°; C3-C4-C5-O6 -109°; C2-C3-C7-C8 74°; C3-C7-C8-O9 11°  4.6

C#C[C@@H](CC=O)COC(F)(F)F:

conformer  shape                                                                                      energy above the lowest (kJ/mol)
1          C2-C3-C4-C5 -168°; C3-C4-C5-O6 6°; C2-C3-C7-O8 -67°; C3-C7-O8-C9 174°; C7-O8-C9-F10 58°    0.0
2          C2-C3-C4-C5 63°; C3-C4-C5-O6 4°; C2-C3-C7-O8 179°; C3-C7-O8-C9 -180°; C7-O8-C9-F10 -179°   3.9
3          C2-C3-C4-C5 -72°; C3-C4-C5-O6 -9°; C2-C3-C7-O8 179°; C3-C7-O8-C9 -103°; C7-O8-C9-F10 -64°  4.1
4          C2-C3-C4-C5 -165°; C3-C4-C5-O6 2°; C2-C3-C7-O8 64°; C3-C7-O8-C9 -175°; C7-O8-C9-F10 -179°  4.4
5          C2-C3-C4-C5 -73°; C3-C4-C5-O6 -11°; C2-C3-C7-O8 -68°; C3-C7-O8-C9 174°; C7-O8-C9-F10 178°  5.2

C#C[C@@H](CC=O)Cc1ccc(C(F)(F)F)cc1:

conformer  shape                                                                                          energy above the lowest (kJ/mol)
1          C2-C3-C4-C5 -171°; C3-C4-C5-O6 5°; C2-C3-C7-C8 -75°; C3-C7-C8-C9 77°; C10-C11-C12-F13 28°      0.0
2          C2-C3-C4-C5 -164°; C3-C4-C5-O6 4°; C2-C3-C7-C8 68°; C3-C7-C8-C9 -96°; C10-C11-C12-F13 -70°     0.1
3          C2-C3-C4-C5 60°; C3-C4-C5-O6 111°; C2-C3-C7-C8 172°; C3-C7-C8-C9 98°; C10-C11-C12-F13 30°      4.0
4          C2-C3-C4-C5 -169°; C3-C4-C5-O6 -117°; C2-C3-C7-C8 -62°; C3-C7-C8-C9 88°; C10-C11-C12-F13 -81°  5.4
5          C2-C3-C4-C5 -71°; C3-C4-C5-O6 -11°; C2-C3-C7-C8 -69°; C3-C7-C8-C9 80°; C10-C11-C12-F13 -90°    6.3